Computed acidities (gas phase, 298.15 K, machine-learned potential, ±0.5 kcal/mol)

O=S(=O)(O)OCC=CCCl:

| ion formed | atom | deprotonation enthalpy (kcal/mol) |
| --- | --- | --- |
| O=S(=O)([O-])OCC=CCCl | O | 310.3 |

O=[N+]([O-])C1CCCC(O)O1:

| ion formed | atom | deprotonation enthalpy (kcal/mol) |
| --- | --- | --- |
| O=[N+]([O-])[C-]1CCCC(O)O1 | C | 350.1 |

CC(=O)NN1CCC(S(C)(=O)=O)CC1:

| ion formed | atom | deprotonation enthalpy (kcal/mol) |
| --- | --- | --- |
| CC(=O)[N-]N1CCC(S(C)(=O)=O)CC1 | N | 347.7 |
| [CH2-]S(=O)(=O)C1CCN(NC(C)=O)CC1 | C | 358.2 |
| CC(=O)NN1CC[C-](S(C)(=O)=O)CC1 | C | 359.3 |
| [CH2-]C(=O)NN1CCC(S(C)(=O)=O)CC1 | C | 365.9 |